Distorted molecules: calculated positions (bohr) and forces (hartree/bohr, ±0.00018); atoms in the order of the SMILES, hydrogens last

C#C/C=C/N(C)CCCl

Energy above the relaxed shape: 0.1659 hartree

atom x y z Fx Fy Fz
C1 4.964 -6.304 -0.607 0.0951 -0.2676 -0.0848
C2 4.412 -4.468 0.244 -0.1061 0.2529 0.0555
C3 3.216 -2.062 0.397 -0.0646 0.0790 0.0247
C4 1.134 -0.653 -1.153 0.1666 -0.1040 0.1264
N5 0.237 1.533 -0.744 -0.0595 0.0816 0.0207
C6 0.895 2.968 1.485 0.0574 -0.0721 0.0664
C7 -2.387 1.911 -1.732 0.0338 0.0645 0.0313
C8 -4.376 0.753 -0.083 -0.0153 0.1032 0.0793
Cl9 -7.359 1.967 -1.252 0.0023 -0.0201 -0.0036
H10 5.711 -8.199 -0.796 -0.0071 0.0141 -0.0066
H11 3.456 -1.225 2.351 0.0008 -0.0015 -0.0269
H12 0.695 -1.712 -2.562 -0.0409 -0.0537 -0.0991
H13 3.129 3.059 1.767 -0.0501 0.0039 -0.0143
H14 -0.039 4.627 1.846 -0.0182 0.0485 -0.0178
H15 0.281 2.001 3.493 0.0138 0.0042 -0.0468
H16 -2.503 1.033 -3.482 0.0022 -0.0071 -0.0397
H17 -2.467 4.207 -1.833 -0.0131 -0.0605 -0.0028
H18 -4.245 -1.152 0.536 -0.0049 -0.0184 -0.0097
H19 -4.385 2.095 1.946 0.0077 -0.0470 -0.0522

CN(/C=C\c1ccc(Cl)cc1)CS

Energy above the relaxed shape: 0.3198 hartree

atom x y z Fx Fy Fz
C1 -6.239 0.843 -1.559 -0.1910 0.0865 -0.0259
N2 -3.941 0.501 -1.014 0.1730 -0.0488 0.1092
C3 -1.968 1.476 -2.350 0.0375 0.0492 -0.1071
C4 0.783 1.498 -2.391 -0.0956 -0.0443 0.0354
C5 2.272 -0.283 -0.511 -0.1991 -0.0483 -0.1424
C6 4.378 0.490 -0.096 0.2974 0.1266 0.0833
C7 6.083 -0.979 1.480 0.0764 0.0556 -0.0516
C8 5.524 -3.484 2.102 0.0513 0.1437 -0.0116
Cl9 7.516 -4.870 3.755 0.0803 -0.0751 0.0708
C10 3.231 -4.073 1.696 -0.1506 -0.1309 -0.0763
C11 1.880 -2.986 -0.398 -0.0745 0.0576 0.0563
C12 -3.526 0.771 1.737 0.0937 -0.0177 -0.0095
S13 -3.212 4.315 2.808 -0.0881 -0.0510 0.0417
H14 -6.701 2.985 -1.027 -0.0059 -0.0292 -0.0162
H15 -6.730 0.599 -3.514 -0.0010 -0.0026 -0.0099
H16 -7.697 -0.163 -0.389 0.0208 -0.0021 -0.0109
H17 -2.929 2.599 -4.220 0.0320 -0.0273 0.0498
H18 1.560 2.543 -4.014 0.0029 -0.0092 0.0168
H19 5.387 2.599 -0.829 -0.0402 -0.0632 0.0253
H20 8.381 -0.122 1.548 -0.0745 -0.0307 0.0058
H21 2.704 -6.141 2.196 0.0029 0.0360 -0.0043
H22 -0.252 -3.105 -0.952 0.0400 -0.0305 0.0115
H23 -1.309 -0.408 1.925 -0.0716 0.0413 0.0118
H24 -4.989 -0.102 2.879 0.0016 0.0006 -0.0024
H25 -1.287 4.692 1.650 0.0824 0.0138 -0.0496

OC[C@@H]1C=CCC[C@@H]1c1ccc(F)cc1

Energy above the relaxed shape: 0.3525 hartree

atom x y z Fx Fy Fz
O1 2.856 3.503 -2.174 -0.0417 -0.0532 -0.0055
C2 3.107 2.081 0.582 -0.0837 -0.0153 -0.1686
C3 0.883 2.170 1.830 -0.1642 -0.0023 0.0505
C4 1.273 1.937 4.760 0.0747 0.3337 -0.2494
C5 1.016 0.173 5.985 -0.0039 -0.2859 0.2371
C6 0.436 -2.516 4.974 -0.1055 0.1024 0.0385
C7 0.071 -2.305 2.141 0.0682 -0.1298 0.0670
C8 -1.002 -0.110 1.143 0.0446 0.0375 -0.0317
C9 -1.552 -0.455 -1.573 -0.0814 0.1329 0.0876
C10 -0.175 -1.786 -3.029 0.1081 -0.1387 -0.0563
C11 -0.479 -1.904 -5.567 -0.0071 -0.0175 -0.1037
C12 -2.326 -0.320 -6.857 0.1194 -0.0503 0.2518
F13 -2.777 -0.741 -8.962 -0.0548 -0.0226 -0.2275
C14 -3.613 1.037 -5.195 -0.0499 0.0728 0.0432
C15 -3.338 1.357 -2.528 0.0141 -0.0397 -0.0264
H16 1.584 2.437 -3.334 0.0468 0.0359 0.0475
H17 3.529 0.382 0.015 0.0496 -0.0902 -0.0165
H18 4.091 3.314 1.222 0.1522 0.1303 0.0807
H19 -0.184 4.082 1.333 0.0221 -0.0367 0.0165
H20 2.367 3.819 5.054 -0.0287 -0.0296 0.0250
H21 1.443 0.501 8.086 -0.0059 -0.0186 -0.0267
H22 -1.527 -2.673 5.973 0.0143 -0.0023 -0.0221
H23 1.151 -4.047 5.902 0.0457 -0.0371 0.0102
H24 -0.738 -4.169 1.912 -0.0283 0.0008 -0.0232
H25 1.953 -3.015 1.672 0.0103 0.0237 -0.0248
H26 -2.643 0.135 2.084 -0.0579 0.0185 0.0310
H27 1.263 -3.434 -2.352 -0.0352 0.0486 -0.0058
H28 0.408 -3.415 -7.000 -0.0109 0.0343 0.0431
H29 -4.971 2.159 -6.042 -0.0346 0.0258 -0.0149
H30 -4.528 2.704 -1.294 0.0235 -0.0271 -0.0266

CP(C)/C=C\[N+](=O)[O-]

Energy above the relaxed shape: 0.0112 hartree

atom x y z Fx Fy Fz
C1 -0.726 -1.290 -4.076 0.0046 0.0214 -0.0243
P2 0.100 -1.823 -0.827 -0.0054 0.0076 0.0189
C3 -3.054 -1.123 0.501 -0.0063 -0.0388 0.0322
C4 1.692 1.235 -0.221 -0.0071 -0.0281 -0.0410
C5 2.647 2.013 1.923 0.0283 0.0547 0.0062
N6 2.383 0.857 4.331 -0.0093 -0.0105 -0.0210
O7 3.396 1.846 6.100 0.0146 0.0148 0.0259
O8 1.176 -1.089 4.384 -0.0129 -0.0223 0.0074
H9 -1.921 -2.770 -4.829 -0.0030 -0.0043 0.0024
H10 1.015 -1.310 -5.216 -0.0056 0.0011 0.0019
H11 -1.691 0.558 -4.380 0.0058 -0.0126 0.0014
H12 -2.997 -1.337 2.654 -0.0010 0.0053 -0.0320
H13 -3.730 0.710 -0.005 -0.0047 0.0116 -0.0040
H14 -4.399 -2.630 -0.208 0.0148 0.0182 0.0060
H15 2.239 2.278 -1.973 -0.0060 -0.0046 0.0194
H16 3.751 3.778 2.063 -0.0070 -0.0136 0.0006